# Bond dissociation enthalpy by substituent (calculated, isolated molecules, 298.15 K, from a machine-learned potential, ±0.02 eV)

| substituent | molecule | product | bond dissociation enthalpy (eV) |
| --- | --- | --- | --- |
| vinyl | C=Cc1ccc2nc(OC(C)=O)[nH]c2c1 | C=Cc1[c]c2[nH]c(OC(C)=O)nc2cc1 + [H] | 4.924 |
| ethyl | CCc1ccc2nc(OC(C)=O)[nH]c2c1 | CCc1[c]c2[nH]c(OC(C)=O)nc2cc1 + [H] | 4.929 |
| methoxy | COc1ccc2nc(OC(C)=O)[nH]c2c1 | COc1[c]c2[nH]c(OC(C)=O)nc2cc1 + [H] | 4.941 |
| chloro | CC(=O)Oc1nc2ccc(Cl)cc2[nH]1 | CC(=O)Oc1nc2ccc(Cl)[c]c2[nH]1 + [H] | 5.009 |
| nitro | CC(=O)Oc1nc2ccc([N+](=O)[O-])cc2[nH]1 | CC(=O)Oc1nc2ccc([N+](=O)[O-])[c]c2[nH]1 + [H] | 5.051 |

| substituent | molecule | product | bond dissociation enthalpy (eV) |
| --- | --- | --- | --- |
| acetyl | CC(=O)COC(=O)CCN | CC(=O)[CH]OC(=O)CCN + [H] | 3.986 |
| mercapto | NCCC(=O)OCS | NCCC(=O)O[CH]S + [H] | 4.201 |
| hydroxy | NCCC(=O)OCO | NCCC(=O)O[CH]O + [H] | 4.258 |
| hydroxymethyl | NCCC(=O)OCCO | NCCC(=O)O[CH]CO + [H] | 4.315 |
| benzyl | NCCC(=O)OCCc1ccccc1 | NCCC(=O)O[CH]Cc1ccccc1 + [H] | 4.360 |

| substituent | molecule | product | bond dissociation enthalpy (eV) |
| --- | --- | --- | --- |
| aminomethyl | NCc1ccc2cc([N+](=O)[O-])oc2c1 | NCc1c[c]c2cc([N+](=O)[O-])oc2c1 + [H] | 4.943 |
| H | O=[N+]([O-])c1cc2ccccc2o1 | O=[N+]([O-])c1cc2[c]cccc2o1 + [H] | 4.949 |
| carbamoyl | NC(=O)c1ccc2cc([N+](=O)[O-])oc2c1 | NC(=O)c1c[c]c2cc([N+](=O)[O-])oc2c1 + [H] | 4.955 |
| chloro | O=[N+]([O-])c1cc2ccc(Cl)cc2o1 | O=[N+]([O-])c1cc2[c]cc(Cl)cc2o1 + [H] | 4.961 |
| acetoxy | CC(=O)Oc1ccc2cc([N+](=O)[O-])oc2c1 | CC(=O)Oc1c[c]c2cc([N+](=O)[O-])oc2c1 + [H] | 4.962 |